Conformers (computed, isolated molecules, atoms numbered as in the SMILES, hydrogens last, machine-learned potential, ±0.4 kJ/mol)

C=C(C)CC[N+](=O)[O-]:

conformer,shape,relative energy (kJ/mol)
1,C1-C2-C4-C5 112°; C2-C4-C5-N6 -59°; C4-C5-N6-O7 114°,0.00
2,C1-C2-C4-C5 -3°; C2-C4-C5-N6 -68°; C4-C5-N6-O7 138°,1.17
3,C1-C2-C4-C5 0°; C2-C4-C5-N6 -180°; C4-C5-N6-O7 89°,2.81
4,C1-C2-C4-C5 115°; C2-C4-C5-N6 74°; C4-C5-N6-O7 -133°,3.20

C=C(C)CCc1ccc(C(F)(F)F)cc1:

conformer,shape,relative energy (kJ/mol)
1,C1-C2-C4-C5 -1°; C2-C4-C5-C6 -180°; C4-C5-C6-C7 -88°; C8-C9-C10-F11 -112°,0.00
2,C1-C2-C4-C5 110°; C2-C4-C5-C6 -64°; C4-C5-C6-C7 99°; C8-C9-C10-F11 55°,0.03
3,C1-C2-C4-C5 3°; C2-C4-C5-C6 178°; C4-C5-C6-C7 -83°; C8-C9-C10-F11 -2°,0.24
4,C1-C2-C4-C5 116°; C2-C4-C5-C6 180°; C4-C5-C6-C7 -89°; C8-C9-C10-F11 120°,0.83
5,C1-C2-C4-C5 84°; C2-C4-C5-C6 59°; C4-C5-C6-C7 77°; C8-C9-C10-F11 151°,1.82

C=C(C)CCc1ccc(C)cc1:

conformer,shape,relative energy (kJ/mol)
1,C1-C2-C4-C5 0°; C2-C4-C5-C6 -179°; C4-C5-C6-C7 89°,0.00
2,C1-C2-C4-C5 109°; C2-C4-C5-C6 -65°; C4-C5-C6-C7 95°,0.53
3,C1-C2-C4-C5 113°; C2-C4-C5-C6 -179°; C4-C5-C6-C7 -83°,0.68
4,C1-C2-C4-C5 -118°; C2-C4-C5-C6 59°; C4-C5-C6-C7 66°,0.89
5,C1-C2-C4-C5 -4°; C2-C4-C5-C6 -68°; C4-C5-C6-C7 -48°,4.94

C=CCCC#CC:

conformer,shape,relative energy (kJ/mol)
1,C1-C2-C3-C4 121°; C2-C3-C4-C5 63°,0.00
2,C1-C2-C3-C4 118°; C2-C3-C4-C5 179°,0.27
3,C1-C2-C3-C4 0°; C2-C3-C4-C5 -180°,1.10
4,C1-C2-C3-C4 -118°; C2-C3-C4-C5 65°,1.56
5,C1-C2-C3-C4 -1°; C2-C3-C4-C5 -69°,3.02